Calculated isomers (gas phase, 298.15 K)

**C4H4N4O4S (±2 kJ/mol)**

| isomer | enthalpy above the lowest of these (kJ/mol) |
| --- | --- |
| NS(=O)(=O)c1nccnc1[N+](=O)[O-] | 412.7 |
| NS(=O)(=O)c1cnnc([N+](=O)[O-])c1 | 476.7 |
| NS(=O)(=O)c1cnnc(C(=O)O)n1 | 179.5 |
| O=C(O)N[C@@H](C(=O)O)c1nnsn1 | 0.0 |

**C7H5NO2 (±1.9 kJ/mol)**

| isomer | enthalpy above the lowest of these (kJ/mol) |
| --- | --- |
| O=Cc1cncc(C=O)c1 | 0.0 |
| c1coc(-c2ccon2)c1 | 139.3 |

**C12H14N6O3S2 (±4 kJ/mol)**

| isomer | enthalpy above the lowest of these (kJ/mol) |
| --- | --- |
| NS(=O)(=O)c1ccncc1NC(=O)N[C@@H]1CCc2nscc2N1 | 0.0 |
| O=C(O[C@@H]1NC[C@@H](Cc2ccncn2)[C@]1(S)NO)c1nncs1 | 266.2 |

**C7H11N (±1.5 kJ/mol)**

| isomer | enthalpy above the lowest of these (kJ/mol) |
| --- | --- |
| C#CCN(C)/C=C/C | 66.5 |
| C=CN(C)CC#CC | 52.0 |
| C=CNC(C=C)C=C | 0.0 |
| C#CCCN(C)C=C | 62.2 |

**C12H13N5O3S (±1.3 kJ/mol)**

| isomer | enthalpy above the lowest of these (kJ/mol) |
| --- | --- |
| O=C(N[C@@H]1NCO[C@H]1CC(=O)c1cccs1)c1ncn[nH]1 | 0.0 |
| O=C(N[C@@H]1NCO[C@@H]1CC(=O)c1cccs1)c1ncn[nH]1 | 10.2 |

**C7H17NOS (±0.8 kJ/mol)**

| isomer | enthalpy above the lowest of these (kJ/mol) |
| --- | --- |
| C[S@@](=O)C[C@@H](N)C(C)(C)C | 0.0 |
| C[S@@](=O)C[C@H](N)C(C)(C)C | 3.2 |

**C5H9NO2 (±0.8 kJ/mol)**

| isomer | enthalpy above the lowest of these (kJ/mol) |
| --- | --- |
| C[C@@H]1N[C@H]1CC(=O)O | 0.0 |
| C[C@@H]1N[C@@H]1CC(=O)O | 5.6 |

**C9H12FN3O5 (±1.2 kJ/mol)**

| isomer | enthalpy above the lowest of these (kJ/mol) |
| --- | --- |
| C#C[C@@](O)(N(C)/C=N/O)[C@@]1(C)[C@@H](F)[C@@]1(O)[N+](=O)[O-] | 21.0 |
| C#C[C@@](O)(N(C)/C=N/O)[C@]1(C)[C@H](F)[C@]1(O)[N+](=O)[O-] | 21.1 |
| C#C[C@@](O)(N(C)/C=N/O)[C@@]1(C)[C@@H](F)[C@]1(O)[N+](=O)[O-] | 0.0 |
| C#C[C@@](O)(N(C)/C=N/O)[C@@]1(C)[C@H](F)[C@@]1(O)[N+](=O)[O-] | 2.0 |